Distorted molecules, calculated forces (meV/Å, ±9) and positions (Å). Atoms in the order of the SMILES, hydrogens last

# Cc1ccc([C@H](c2ccccc2)[S@@](C)=O)cc1

Energy above the relaxed shape: 6713 meV

atom  Fx (meV/Å)  Fy (meV/Å)  Fz (meV/Å)  x (Å)   y (Å)   z (Å)
C1    6624        3872        -7910       -1.804  4.245   2.261
C2    922         2168        -1803       -1.299  3.059   1.420
C3    -4668       7163        5471        -0.771  3.213   0.013
C4    1789        139         -9970       -0.280  2.176   -0.538
C5    1367        -3743       -2821       -0.179  0.954   -0.046
C6    1193        -187        3568        0.356   -0.200  -1.013
C7    5222        5230        4378        0.133   -1.677  -0.567
C8    -92         -1039       157         0.863   -2.101  0.618
C9    -6264       1619        -8280       0.831   -3.419  1.067
C10   1249        7960        -3509       -0.217  -4.229  0.375
C11   7022        4549        4544        -0.988  -3.753  -0.764
C12   -4442       -3674       -1944       -0.607  -2.454  -1.255
S13   -664        -1577       -2638       2.263   0.163   -0.995
C14   474         3904        173         2.621   -1.255  -2.348
O15   64          583         522         2.451   1.348   -1.863
C16   -867        -6563       5258        -0.611  0.866   1.182
C17   199         1369        2992        -1.268  1.801   1.932
H18   -8028       -2387       4275        -2.580  3.950   2.655
H19   857         70          721         -1.105  4.638   2.950
H20   260         -2305       2079        -2.018  5.175   1.478
H21   1279        -3022       563         -1.064  4.310   -0.420
H22   87          29          3041        -0.120  2.251   -1.753
H23   -477        575         -954        0.091   -0.090  -2.031
H24   84          682         -436        1.435   -1.453  1.261
H25   2734        -2179       6255        1.059   -3.752  1.922
H26   -1293       -7273       2375        -0.466  -5.121  0.533
H27   -3882       -3882       -3066       -1.543  -4.285  -1.335
H28   -298        -545        -575        -1.109  -1.953  -2.066
H29   -813        -282        164         3.697   -1.079  -2.574
H30   -581        -1687       -122        2.447   -2.126  -1.798
H31   707         -1310       1342        1.988   -0.833  -3.207
H32   -36         1869        -1271       -0.552  -0.177  1.733
H33   271         -127        -2578       -1.508  1.665   3.077

# C[S@](=O)CSCOc1ccccc1

Energy above the relaxed shape: 1947 meV

atom  Fx (meV/Å)  Fy (meV/Å)  Fz (meV/Å)  x (Å)   y (Å)   z (Å)
C1    -4801       66          1601        -0.243  1.597   -3.740
S2    -2422       343         -655        -0.114  0.203   -2.578
O3    1966        165         -483        -1.562  0.002   -2.106
C4    901         -3584       1621        0.776   1.101   -1.314
S5    -347        751         1037        -0.027  2.435   -0.541
C6    -1710       674         127         -1.162  1.571   0.582
O7    -921        3520        69          -0.666  1.045   1.781
C8    -3637       -5074       -6634       -0.085  -0.102  1.827
C9    4492        437         6375        0.699   -0.435  2.766
C10   29          -2058       -1430       1.274   -1.689  2.982
C11   2143        -314        1504        0.897   -2.704  2.073
C12   693         -2066       913         0.040   -2.446  1.011
C13   -2567       5931        -1081       -0.483  -1.254  0.889
H14   1154        152         592         -0.999  1.294   -4.519
H15   975         -1415       -810        -0.778  2.446   -3.151
H16   2626        693         -1221       0.651   1.932   -4.084
H17   -497        2482        -1182       1.053   0.166   -0.596
H18   495         322         -127        1.695   1.403   -1.782
H19   73          -251        -108        -1.684  0.835   -0.011
H20   1144        -461        -457        -1.955  2.307   0.902
H21   29          -291        -355        0.926   0.349   3.507
H22   -985        330         -587        2.056   -1.887  3.748
H23   -251        487         286         1.369   -3.695  2.108
H24   -114        -363        -538        -0.265  -3.257  0.393
H25   1533        -475        1542        -1.256  -1.031  0.050